**Tautomers (computed, gas phase, 298.15 K, ±0.019 eV)**

tautomer A: tautomer B, ΔH (A to B) (eV), ΔG (A to B) (eV)
[SiH3]c1ccn[nH]1: [SiH3]c1cc[nH]n1, 0.043, 0.043
c1cc(-c2cc[nH]n2)ccn1: C1=CC(=C2C=CNC=C2)N=N1, 1.229, 1.231
c1cc(-c2cc[nH]n2)ccn1: c1cc(-c2ccn[nH]2)ccn1, 0.063, 0.058
c1cc(C2CC2)n[nH]1: c1cc(C2CC2)[nH]n1, 0.042, 0.039